Relaxed molecules, calculated positions (Å). Atoms in no particular order

atom x y z
C1 -0.024 -0.423 -0.464
N2 -0.424 -0.349 -2.845
O3 -1.486 1.197 -1.489
N4 -1.028 0.203 -3.794
H5 -0.438 -1.430 -0.369
O6 -1.555 0.415 1.219
H7 0.193 -1.393 2.077
H8 0.226 1.340 0.718
H9 0.225 0.125 2.929
H10 -1.996 0.921 0.528
C11 0.519 -0.352 1.990
C12 2.016 -0.327 1.912
N13 -1.522 0.635 -4.703
C14 -0.192 0.337 0.843
H15 2.538 -0.807 2.758
H16 1.029 -0.521 -0.725
O17 2.649 0.177 1.014
C18 -0.733 0.255 -1.600

Bonds of each atom but hydrogen, with their lengths:
C1: H5 1.093, C14 1.521, H16 1.089, C18 1.501
N2: N4 1.253, C18 1.418
O3: C18 1.211
N4: N2 1.253, N13 1.121
O6: H10 0.963, C14 1.416
C11: H7 1.094, H9 1.093, C12 1.499, C14 1.515
C12: C11 1.499, H15 1.104, O17 1.209
N13: N4 1.121
C14: C1 1.521, O6 1.416, H8 1.094, C11 1.515
O17: C12 1.209
C18: C1 1.501, N2 1.418, O3 1.211

Double bonds: N2=N4, O3=C18, N4=N13, C12=O17

C14 [C@@H]: H8, O6, C11 clockwise seen from C1

SMILES: [N-]=[N+]=NC(=O)C[C@@H](O)CC=O

Atoms in the order of the SMILES: N13, N4, N2, C18, O3, C1, C14, O6, C11, C12, O17

---

atom x y z
C1 0.033 1.327 -0.765
C2 -2.906 3.580 -1.075
H3 0.007 -1.099 1.966
C4 0.841 -1.071 1.262
C5 -2.114 2.403 -0.853
H6 1.109 1.372 -0.870
H7 1.256 -3.185 1.338
C8 -2.734 1.201 -0.516
C9 -0.725 2.467 -0.980
C10 3.942 -2.095 -0.035
H11 -3.810 1.161 -0.426
N12 -3.542 4.531 -1.252
C13 -0.581 0.122 -0.421
H14 -2.441 -0.871 -0.047
C15 1.782 -2.248 1.522
H16 -0.253 3.400 -1.249
C17 0.274 -1.082 -0.143
H18 2.084 -2.248 2.569
F19 -0.488 -2.238 -0.290
H20 4.802 -2.032 -0.654
H21 1.083 -1.144 -0.874
C22 2.976 -2.187 0.678
C23 -1.966 0.065 -0.300
H24 1.372 -0.130 1.414

Bonds of each atom but hydrogen, with their lengths:
C1: H6 1.082, C9 1.386, C13 1.395
C2: C5 1.436, N12 1.158
C4: H3 1.092, C15 1.529, C17 1.515, H24 1.091
C5: C2 1.436, C8 1.394, C9 1.396
C8: C5 1.394, H11 1.080, C23 1.388
C9: C1 1.386, C5 1.396, H16 1.080
C10: H20 1.061, C22 1.204
N12: C2 1.158
C13: C1 1.395, C17 1.503, C23 1.391
C15: C4 1.529, H7 1.090, H18 1.090, C22 1.463
C17: C4 1.515, C13 1.503, F19 1.392, H21 1.092
F19: C17 1.392
C22: C10 1.204, C15 1.463
C23: C8 1.388, C13 1.391, H14 1.080

Triple bonds: C2#N12, C10#C22
Aromatic bonds: C1:C9, C1:C13, C5:C8, C5:C9, C8:C23, C13:C23

C17 [C@@H]: H21, F19, C13 clockwise seen from C4

SMILES: C#CCC[C@@H](F)c1ccc(C#N)cc1

Atoms in the order of the SMILES: C10, C22, C15, C4, C17, F19, C13, C1, C9, C5, C2, N12, C8, C23

---

atom x y z
F1 -2.844 -1.514 -0.168
H2 -1.573 -0.206 -1.719
H3 -1.015 -1.859 0.611
H4 0.533 0.932 -1.626
C5 1.021 0.391 0.464
H6 -1.828 -0.401 1.172
H7 2.804 1.090 1.155
C8 -1.631 -1.019 0.300
H9 2.468 1.530 -0.484
C10 -0.993 -0.239 -0.804
N11 2.182 1.092 0.368
C12 0.181 0.396 -0.755
O13 0.695 -0.193 1.485

Bonds of each atom but hydrogen, with their lengths:
F1: C8 1.391
C5: N11 1.360, C12 1.480, O13 1.221
C8: F1 1.391, H3 1.087, H6 1.087, C10 1.495
C10: H2 1.084, C8 1.495, C12 1.336
N11: C5 1.360, H7 1.003, H9 1.000
C12: H4 1.082, C5 1.480, C10 1.336
O13: C5 1.221

Double bonds: C5=O13, C10=C12

C12=C10 Z: C5 and C8 on the same side

SMILES: NC(=O)/C=C\CF

Atoms in the order of the SMILES: N11, C5, O13, C12, C10, C8, F1